Calculated acidities of C=C(COC=CS(C)=O)OC(F)(F)F (isolated molecules, 298.15 K, ±2 kJ/mol)

| ion formed | atom | deprotonation enthalpy (kJ/mol) |
| --- | --- | --- |
| C=C(COC=CS([CH2-])=O)OC(F)(F)F | C | 1542 |